Isomers (computed, isolated molecules, 298.15 K)

**C12H22N6O4S (±0.3 kcal/mol)**

isomer: relative enthalpy (kcal/mol)
COC(=O)N(O)[C@H]1C[C@H](CN(N)c2ncns2)CCC[C@@H]1NO: 0.0
COC(=O)N(O)[C@H]1C[C@@H](CN(N)c2ncns2)CCC[C@@H]1NO: 0.2
COC(=O)N(O)[C@H]1C[C@H](CN(N)c2ncns2)CCC[C@H]1NO: 3.5
COC(=O)N(O)[C@H]1C[C@@H](CN(N)c2ncns2)CCC[C@H]1NO: 3.8

**C7H8ClF (±0.4 kcal/mol)**

FC[C@@H]1C=C[C@@H](Cl)C=C1: 0.0
F/C=C/C=C/C=C/CCl: 14.2

**C5H9FO (±0.17 kcal/mol)**

COC/C=C(/C)F: 0.0
COC/C=C(\C)F: 0.9